# Calculated electron affinities of radicals (isolated molecules, 298.15 K, machine-learned potential, ±2 kJ/mol)

| radical | anion | electron affinity (kJ/mol) |
| --- | --- | --- |
| COC[C]1C(=O)NC(=O)C1C(=O)OC | COC[C-]1C(=O)NC(=O)C1C(=O)OC | 250 |
| COCC1C(=O)[N]C(=O)C1C(=O)OC | COCC1C(=O)[N-]C(=O)C1C(=O)OC | 418 |
| COCC1[C](C(=O)OC)C(=O)NC1=O | COCC1C(=O)NC(=O)[C-]1C(=O)OC | 288 |
| FC1CCC[N]CC1 | FC1CCC[N-]CC1 | 95 |
| C[C](Oc1ncnc(N)n1)S(N)(=O)=O | C[C-](Oc1ncnc(N)n1)S(N)(=O)=O | 195 |
| CC(Oc1ncnc([NH])n1)S(N)(=O)=O | CC(Oc1ncnc([NH-])n1)S(N)(=O)=O | 365 |
| CC(Oc1ncnc(N)n1)S([NH])(=O)=O | CC(Oc1ncnc(N)n1)S([NH-])(=O)=O | 343 |
| [CH2]C(=O)OCC(=O)NCc1ccc(F)cc1 | [CH2-]C(=O)OCC(=O)NCc1ccc(F)cc1 | 240 |
| CC(=O)O[CH]C(=O)NCc1ccc(F)cc1 | CC(=O)O[CH-]C(=O)NCc1ccc(F)cc1 | 175 |
| CC(=O)OCC(=O)[N]Cc1ccc(F)cc1 | CC(=O)OCC(=O)[N-]Cc1ccc(F)cc1 | 311 |
| C=CCCN(C=O)C[N]C(C)=O | C=CCCN(C=O)C[N-]C(C)=O | 317 |
| [CH2]C(=O)NCN(C=O)CCC=C | C=CCCN(C=O)CNC([CH2-])=O | 185 |
| CN(C)[C](CCCl)C(=O)O | CN(C)[C-](CCCl)C(=O)O | 160 |
| CC([O])C(O)c1ccco1 | CC([O-])C(O)c1ccco1 | 265 |
| CC(O)C([O])c1ccco1 | CC(O)C([O-])c1ccco1 | 274 |
| CN(C)c1ccc(C[O])o1 | CN(C)c1ccc(C[O-])o1 | 202 |